# Isomers (calculated, isolated molecules, 298.15 K)

## C7H10N2O2 (±0.9 kJ/mol)

| isomer | relative enthalpy (kJ/mol) |
| --- | --- |
| C#CCCC(=O)O/N=C/CN | 0.0 |
| C#CCCC(=O)O/N=C\CN | 4.9 |

## C9H17NO (±2 kJ/mol)

| isomer | relative enthalpy (kJ/mol) |
| --- | --- |
| CC[C@H]1CCC(=O)[C@@H](CN)C1 | 3.9 |
| C[C@H]1CCC(=O)[C@H](N(C)C)C1 | 53.6 |
| CC[C@H]1C[C@@H](CN)CCC1=O | 7.6 |
| CC(C)[C@H]1CCC(=O)[C@@H](N)C1 | 0.0 |
| CC[C@H]1CC[C@H](N(C)C)C1=O | 71.0 |
| C[C@H]1C[C@H](N(C)C)CCC1=O | 51.6 |

## C11H19NO2 (±3 kJ/mol)

| isomer | relative enthalpy (kJ/mol) |
| --- | --- |
| CC(=O)C[C@@H]1CC[C@@H](NC(C)=O)CC1 | 0.0 |
| NC(=O)[C@H]1CC[C@H](CO)[C@@H](C2CC2)C1 | 98.4 |